A relaxed molecule, calculated positions (Å). Atoms in the order of the SMILES, hydrogens last

**CC#C/C=C/C=C\C=C/CC**

Angles: C1–C2–C3 180°, C2–C3–C4 179°, C3–C4–C5 124°, C4–C5–C6 122°, C5–C6–C7 126°, C6–C7–C8 126°, C7–C8–C9 126°, C8–C9–C10 127°, C9–C10–C11 111°

C4=C5 E: C3 and C6 on opposite sides
C6=C7 Z: C5 and C8 on the same side
C8=C9 Z: C7 and C10 on the same side

C1: at (1.970, -3.605, 4.636)
C2: at (1.437, -2.415, 3.984)
C3: at (0.993, -1.433, 3.435)
C4: at (0.471, -0.264, 2.820)
C5: at (0.165, -0.178, 1.507)
C6: at (-0.373, 1.022, 0.914)
C7: at (-0.705, 1.190, -0.386)
C8: at (-0.560, 0.195, -1.430)
C9: at (-0.907, 0.356, -2.719)
C10: at (-1.495, 1.574, -3.357)
C11: at (-0.510, 2.230, -4.323)
H12: at (2.065, -3.447, 5.708)
H13: at (1.314, -4.458, 4.474)
H14: at (2.954, -3.855, 4.240)
H15: at (0.313, 0.599, 3.457)
H16: at (0.327, -1.049, 0.885)
H17: at (-0.526, 1.856, 1.589)
H18: at (-1.106, 2.154, -0.673)
H19: at (-0.130, -0.757, -1.149)
H20: at (-0.720, -0.474, -3.392)
H21: at (-2.393, 1.283, -3.907)
H22: at (-1.812, 2.297, -2.606)
H23: at (0.375, 2.577, -3.792)
H24: at (-0.184, 1.521, -5.085)
H25: at (-0.964, 3.082, -4.829)